**Tautomers, calculated (gas phase, 298.15 K, ±2 kJ/mol)**

tautomer A: tautomer B | ΔH (A to B) (kJ/mol) | ΔG (A to B) (kJ/mol)
- CC(O)=NC1CCCC(N(C)C)N1: CC(=O)NC1CCCC(N(C)C)N1 | -44.7 | -49.0
- C=C(O)NC1CCCC(N(C)C)N1: CC(=O)NC1CCCC(N(C)C)N1 | -100.9 | -105.6